## Effects of one substituent (computed, isolated molecules, 298.15 K, ±3 kJ/mol)

### Bond dissociation enthalpy

substituent	molecule	product	bond dissociation enthalpy (kJ/mol)
vinyl	C=CCNS(=O)(=O)c1cccc(C(=O)OC)c1	C=C[CH]NS(=O)(=O)c1cccc(C(=O)OC)c1 + [H]	337
formyl	COC(=O)c1cccc(S(=O)(=O)NCC=O)c1	COC(=O)c1cccc(S(=O)(=O)N[CH]C=O)c1 + [H]	339
acetyl	COC(=O)c1cccc(S(=O)(=O)NCC(C)=O)c1	COC(=O)c1cccc(S(=O)(=O)N[CH]C(C)=O)c1 + [H]	351
ethynyl	C#CCNS(=O)(=O)c1cccc(C(=O)OC)c1	C#C[CH]NS(=O)(=O)c1cccc(C(=O)OC)c1 + [H]	353
carboxy	COC(=O)c1cccc(S(=O)(=O)NCC(=O)O)c1	COC(=O)c1cccc(S(=O)(=O)N[CH]C(=O)O)c1 + [H]	359
cyano	COC(=O)c1cccc(S(=O)(=O)NCC#N)c1	COC(=O)c1cccc(S(=O)(=O)N[CH]C#N)c1 + [H]	364
carbamoyl	COC(=O)c1cccc(S(=O)(=O)NCC(N)=O)c1	COC(=O)c1cccc(S(=O)(=O)N[CH]C(N)=O)c1 + [H]	365
amino	COC(=O)c1cccc(S(=O)(=O)NCN)c1	COC(=O)c1cccc(S(=O)(=O)N[CH]N)c1 + [H]	379
nitro	COC(=O)c1cccc(S(=O)(=O)NC[N+](=O)[O-])c1	COC(=O)c1cccc(S(=O)(=O)N[CH][N+](=O)[O-])c1 + [H]	380
dimethylamino	COC(=O)c1cccc(S(=O)(=O)NCN(C)C)c1	COC(=O)c1cccc(S(=O)(=O)N[CH]N(C)C)c1 + [H]	383
methylthio	COC(=O)c1cccc(S(=O)(=O)NCSC)c1	COC(=O)c1cccc(S(=O)(=O)N[CH]SC)c1 + [H]	383
mercapto	COC(=O)c1cccc(S(=O)(=O)NCS)c1	COC(=O)c1cccc(S(=O)(=O)N[CH]S)c1 + [H]	384
cyclopropyl	COC(=O)c1cccc(S(=O)(=O)NCC2CC2)c1	COC(=O)c1cccc(S(=O)(=O)N[CH]C2CC2)c1 + [H]	393
aminomethyl	COC(=O)c1cccc(S(=O)(=O)NCCN)c1	COC(=O)c1cccc(S(=O)(=O)N[CH]CN)c1 + [H]	394
methyl	CCNS(=O)(=O)c1cccc(C(=O)OC)c1	C[CH]NS(=O)(=O)c1cccc(C(=O)OC)c1 + [H]	395
ethyl	CCCNS(=O)(=O)c1cccc(C(=O)OC)c1	CC[CH]NS(=O)(=O)c1cccc(C(=O)OC)c1 + [H]	397
methoxy	COCNS(=O)(=O)c1cccc(C(=O)OC)c1	CO[CH]NS(=O)(=O)c1cccc(C(=O)OC)c1 + [H]	398
isopropyl	COC(=O)c1cccc(S(=O)(=O)NCC(C)C)c1	COC(=O)c1cccc(S(=O)(=O)N[CH]C(C)C)c1 + [H]	398
hydroxymethyl	COC(=O)c1cccc(S(=O)(=O)NCCO)c1	COC(=O)c1cccc(S(=O)(=O)N[CH]CO)c1 + [H]	399
H	CNS(=O)(=O)c1cccc(C(=O)OC)c1	[CH2]NS(=O)(=O)c1cccc(C(=O)OC)c1 + [H]	401
chloro	COC(=O)c1cccc(S(=O)(=O)NCCl)c1	COC(=O)c1cccc(S(=O)(=O)N[CH]Cl)c1 + [H]	403
bromo	COC(=O)c1cccc(S(=O)(=O)NCBr)c1	COC(=O)c1cccc(S(=O)(=O)N[CH]Br)c1 + [H]	404
hydroxy	COC(=O)c1cccc(S(=O)(=O)NCO)c1	COC(=O)c1cccc(S(=O)(=O)N[CH]O)c1 + [H]	407
fluoro	COC(=O)c1cccc(S(=O)(=O)NCF)c1	COC(=O)c1cccc(S(=O)(=O)N[CH]F)c1 + [H]	419

substituent	molecule	product	bond dissociation enthalpy (kJ/mol)
vinyl	C=CCC(N)C[N+](=O)[O-]	[CH2]C=C + N[CH]C[N+](=O)[O-]	275
phenyl	NC(Cc1ccccc1)C[N+](=O)[O-]	N[CH]C[N+](=O)[O-] + [CH2]c1ccccc1	288
ethynyl	C#CCC(N)C[N+](=O)[O-]	C#C[CH2] + N[CH]C[N+](=O)[O-]	290
dimethylamino	CN(C)CC(N)C[N+](=O)[O-]	[CH2]N(C)C + N[CH]C[N+](=O)[O-]	304
methylthio	CSCC(N)C[N+](=O)[O-]	[CH2]SC + N[CH]C[N+](=O)[O-]	305
cyano	N#CCC(N)C[N+](=O)[O-]	[CH2]C#N + N[CH]C[N+](=O)[O-]	305
formyl	NC(CC=O)C[N+](=O)[O-]	N[CH]C[N+](=O)[O-] + [CH2]C=O	308
mercapto	NC(CS)C[N+](=O)[O-]	N[CH]C[N+](=O)[O-] + [CH2]S	311
amino	NCC(N)C[N+](=O)[O-]	[CH2]N + N[CH]C[N+](=O)[O-]	313
acetamido	CC(=O)NCC(N)C[N+](=O)[O-]	[CH2]NC(C)=O + N[CH]C[N+](=O)[O-]	317
acetyl	CC(=O)CC(N)C[N+](=O)[O-]	[CH2]C(C)=O + N[CH]C[N+](=O)[O-]	318
carboxy	NC(CC(=O)O)C[N+](=O)[O-]	N[CH]C[N+](=O)[O-] + [CH2]C(=O)O	322
cyclopropyl	NC(CC1CC1)C[N+](=O)[O-]	N[CH]C[N+](=O)[O-] + [CH2]C1CC1	324
methoxycarbonyl	COC(=O)CC(N)C[N+](=O)[O-]	[CH2]C(=O)OC + N[CH]C[N+](=O)[O-]	324
methoxy	COCC(N)C[N+](=O)[O-]	[CH2]OC + N[CH]C[N+](=O)[O-]	327
tert-butyl	CC(C)(C)CC(N)C[N+](=O)[O-]	[CH2]C(C)(C)C + N[CH]C[N+](=O)[O-]	329
hydroxy	NC(CO)C[N+](=O)[O-]	N[CH]C[N+](=O)[O-] + [CH2]O	329
carbamoyl	NC(=O)CC(N)C[N+](=O)[O-]	[CH2]C(N)=O + N[CH]C[N+](=O)[O-]	330
nitro	NC(C[N+](=O)[O-])C[N+](=O)[O-]	N[CH]C[N+](=O)[O-] + [CH2][N+](=O)[O-]	330
chloro	NC(CCl)C[N+](=O)[O-]	N[CH]C[N+](=O)[O-] + [CH2]Cl	330
methyl	CCC(N)C[N+](=O)[O-]	[CH2]C + N[CH]C[N+](=O)[O-]	332
acetoxy	CC(=O)OCC(N)C[N+](=O)[O-]	[CH2]OC(C)=O + N[CH]C[N+](=O)[O-]	332
ethyl	CCCC(N)C[N+](=O)[O-]	[CH2]CC + N[CH]C[N+](=O)[O-]	333
isopropyl	CC(C)CC(N)C[N+](=O)[O-]	[CH2]C(C)C + N[CH]C[N+](=O)[O-]	334
bromo	NC(CBr)C[N+](=O)[O-]	N[CH]C[N+](=O)[O-] + [CH2]Br	335
H	CC(N)C[N+](=O)[O-]	[CH3] + N[CH]C[N+](=O)[O-]	335
hydroxymethyl	NC(CCO)C[N+](=O)[O-]	N[CH]C[N+](=O)[O-] + [CH2]CO	337
benzyl	NC(CCc1ccccc1)C[N+](=O)[O-]	N[CH]C[N+](=O)[O-] + [CH2]Cc1ccccc1	337
trifluoromethyl	NC(C[N+](=O)[O-])CC(F)(F)F	N[CH]C[N+](=O)[O-] + [CH2]C(F)(F)F	340
aminomethyl	NCCC(N)C[N+](=O)[O-]	[CH2]CN + N[CH]C[N+](=O)[O-]	340
fluoro	NC(CF)C[N+](=O)[O-]	N[CH]C[N+](=O)[O-] + [CH2]F	343
methylsulfonyl	CS(=O)(=O)CC(N)C[N+](=O)[O-]	[CH2]S(C)(=O)=O + N[CH]C[N+](=O)[O-]	345

### Proton affinity

substituent	molecule	product	proton affinity (kJ/mol)
nitro	O=C(NCc1ccccc1)OC[N+](=O)[O-]	O=C(NCc1ccccc1)[OH+]C[N+](=O)[O-]	742
cyano	N#CCOC(=O)NCc1ccccc1	N#CC[OH+]C(=O)NCc1ccccc1	750
fluoro	O=C(NCc1ccccc1)OCF	O=C(NCc1ccccc1)[OH+]CF	757
trifluoromethyl	O=C(NCc1ccccc1)OCC(F)(F)F	O=C(NCc1ccccc1)[OH+]CC(F)(F)F	759
chloro	O=C(NCc1ccccc1)OCCl	O=C(NCc1ccccc1)[OH+]CCl	768
bromo	O=C(NCc1ccccc1)OCBr	O=C(NCc1ccccc1)[OH+]CBr	768
methylsulfonyl	CS(=O)(=O)COC(=O)NCc1ccccc1	CS(=O)(=O)C[OH+]C(=O)NCc1ccccc1	770
mercapto	O=C(NCc1ccccc1)OCS	O=C(NCc1ccccc1)[OH+]CS	782
carboxy	O=C(O)COC(=O)NCc1ccccc1	O=C(O)C[OH+]C(=O)NCc1ccccc1	782
ethynyl	C#CCOC(=O)NCc1ccccc1	C#CC[OH+]C(=O)NCc1ccccc1	787
H	COC(=O)NCc1ccccc1	C[OH+]C(=O)NCc1ccccc1	788
tert-butyl	CC(C)(C)COC(=O)NCc1ccccc1	CC(C)(C)C[OH+]C(=O)NCc1ccccc1	788
hydroxy	O=C(NCc1ccccc1)OCO	O=C(NCc1ccccc1)[OH+]CO	788
formyl	O=CCOC(=O)NCc1ccccc1	O=CC[OH+]C(=O)NCc1ccccc1	791
vinyl	C=CCOC(=O)NCc1ccccc1	C=CC[OH+]C(=O)NCc1ccccc1	792
cyclopropyl	O=C(NCc1ccccc1)OCC1CC1	O=C(NCc1ccccc1)[OH+]CC1CC1	792
methoxycarbonyl	COC(=O)COC(=O)NCc1ccccc1	COC(=O)C[OH+]C(=O)NCc1ccccc1	799
methyl	CCOC(=O)NCc1ccccc1	CC[OH+]C(=O)NCc1ccccc1	801
ethyl	CCCOC(=O)NCc1ccccc1	CCC[OH+]C(=O)NCc1ccccc1	803
methylthio	CSCOC(=O)NCc1ccccc1	CSC[OH+]C(=O)NCc1ccccc1	805
acetyl	CC(=O)COC(=O)NCc1ccccc1	CC(=O)C[OH+]C(=O)NCc1ccccc1	809
hydroxymethyl	O=C(NCc1ccccc1)OCCO	O=C(NCc1ccccc1)[OH+]CCO	810
isopropyl	CC(C)COC(=O)NCc1ccccc1	CC(C)C[OH+]C(=O)NCc1ccccc1	811
phenyl	O=C(NCc1ccccc1)OCc1ccccc1	O=C(NCc1ccccc1)[OH+]Cc1ccccc1	818